Vibrations of C=CC/N=C(\CF)OC, C6H10FNO, calculated (isolated molecules, harmonic)

Harmonic vibrations (cm^-1): 40, 61, 101, 137, 158, 201, 252, 287, 340, 342, 451, 558, 564, 651, 726, 856, 918, 937, 977, 1014, 1037, 1047, 1063, 1095, 1152, 1186, 1232, 1258, 1271, 1321, 1338, 1379, 1428, 1448, 1482, 1490, 1506, 1509, 1526, 1693, 1738, 3024, 3059, 3067, 3081, 3138, 3149, 3150, 3161, 3173, 3246
Zero-point energy: 98.7 kcal/mol
Entropy at 298.15 K (vibrations below 60 cm^-1 counted as 60): 415.0 J/(mol K)
Rotational constants (GHz): 1.844, 1.278, 0.901